Computed bond dissociation enthalpy by substituent (isolated molecules, 298.15 K, ±0.02 eV)

substituent	molecule	product	bond dissociation enthalpy (eV)
carbamoyl	C=C(C)CC(O)C(N)=O	C=C(C)CC([O])C(N)=O + [H]	4.592
chloro	C=C(C)CC(O)Cl	C=C(C)CC([O])Cl + [H]	4.599
H	C=C(C)CCO	C=C(C)CC[O] + [H]	4.604
hydroxymethyl	C=C(C)CC(O)CO	C=C(C)CC([O])CO + [H]	4.652
methyl	C=C(C)CC(C)O	C=C(C)CC(C)[O] + [H]	4.658

substituent	molecule	product	bond dissociation enthalpy (eV)
amino	Nc1cccc2ccc(Cc3ccccc3)cc12	Nc1c[c]cc2ccc(Cc3ccccc3)cc12 + [H]	4.878
methyl	Cc1cccc2ccc(Cc3ccccc3)cc12	Cc1c[c]cc2ccc(Cc3ccccc3)cc12 + [H]	4.883
H	c1ccc(Cc2ccc3ccccc3c2)cc1	[c]1ccc2cc(Cc3ccccc3)ccc2c1 + [H]	4.890
bromo	Brc1cccc2ccc(Cc3ccccc3)cc12	Brc1c[c]cc2ccc(Cc3ccccc3)cc12 + [H]	4.900
fluoro	Fc1cccc2ccc(Cc3ccccc3)cc12	Fc1c[c]cc2ccc(Cc3ccccc3)cc12 + [H]	4.905